## Computed conformers (isolated molecules, atoms numbered as in the SMILES, hydrogens last, machine-learned potential, ±0.004 eV)

### CC(=O)NCC(=O)/N=C\c1ccc(Cl)cc1

conformer,shape,relative energy (eV)
1,C1-C2-N4-C5 -166°; C2-N4-C5-C6 75°; N4-C5-C6-O7 6°; C5-C6-N8-C9 108°; N8-C9-C10-C11 169°,0.000
2,C1-C2-N4-C5 171°; C2-N4-C5-C6 -76°; N4-C5-C6-O7 -7°; C5-C6-N8-C9 -108°; N8-C9-C10-C11 13°,0.005
3,C1-C2-N4-C5 170°; C2-N4-C5-C6 -75°; N4-C5-C6-O7 -3°; C5-C6-N8-C9 -93°; N8-C9-C10-C11 -2°,0.011
4,C1-C2-N4-C5 177°; C2-N4-C5-C6 -165°; N4-C5-C6-O7 -3°; C5-C6-N8-C9 -87°; N8-C9-C10-C11 -19°,0.061
5,C1-C2-N4-C5 180°; C2-N4-C5-C6 174°; N4-C5-C6-O7 3°; C5-C6-N8-C9 88°; N8-C9-C10-C11 -159°,0.061

### C=Cc1ccc(N)c([C@H](O)c2ccc(C(C)=O)nc2)n1

conformer,shape,relative energy (eV)
1,C1-C2-C3-C4 -177°; C5-C6-N7-H26 146°; C6-C8-C9-O10 -172°; C8-C9-O10-H29 -5°; C8-C9-C11-C12 54°; hydrogen bond O10-H···N20 1.92 Å,0.000
2,C1-C2-C3-C4 180°; C5-C6-N7-H26 146°; C6-C8-C9-O10 -173°; C8-C9-O10-H29 -4°; C8-C9-C11-C12 -132°; hydrogen bond O10-H···N20 1.92 Å,0.020
3,C1-C2-C3-C4 -3°; C5-C6-N7-H26 17°; C6-C8-C9-O10 -172°; C8-C9-O10-H29 -5°; C8-C9-C11-C12 54°; hydrogen bond O10-H···N20 1.92 Å,0.023
4,C1-C2-C3-C4 -8°; C5-C6-N7-H26 16°; C6-C8-C9-O10 -173°; C8-C9-O10-H29 -5°; C8-C9-C11-C12 -129°; hydrogen bond O10-H···N20 1.93 Å,0.043

### CC(C)(CC(N)=O)C1CC1

conformer,shape,relative energy (eV)
1,C1-C2-C4-C5 -65°; C2-C4-C5-N6 -100°; C4-C5-N6-H19 170°; C1-C2-C8-C9 -93°,0.000
2,C1-C2-C4-C5 -65°; C2-C4-C5-N6 -105°; C4-C5-N6-H19 174°; C1-C2-C8-C9 -40°,0.024
3,C1-C2-C4-C5 169°; C2-C4-C5-N6 -110°; C4-C5-N6-H19 176°; C1-C2-C8-C9 31°,0.032
4,C1-C2-C4-C5 72°; C2-C4-C5-N6 -86°; C4-C5-N6-H19 -174°; C1-C2-C8-C9 -31°,0.049

### O=C[C@H]1CC[C@H](CF)C1=O

conformer,shape,relative energy (eV)
1,O1-C2-C3-C4 5°; C5-C6-C7-F8 -54°,0.000
2,O1-C2-C3-C4 0°; C5-C6-C7-F8 -54°,0.012
3,O1-C2-C3-C4 3°; C5-C6-C7-F8 163°,0.107
4,O1-C2-C3-C4 -97°; C5-C6-C7-F8 67°,0.131

### O=C[C@H]1CC[C@@H](CF)C1=O

conformer,shape,relative energy (eV)
1,O1-C2-C3-C4 7°; C5-C6-C7-F8 55°,0.000
2,O1-C2-C3-C4 3°; C5-C6-C7-F8 -66°,0.061
3,O1-C2-C3-C4 112°; C5-C6-C7-F8 51°,0.080
4,O1-C2-C3-C4 3°; C5-C6-C7-F8 -163°,0.094
5,O1-C2-C3-C4 -1°; C5-C6-C7-F8 176°,0.123

### O=C(O)CC[C@H](CO)C(=O)O

conformer,shape,relative energy (eV)
1,O1-C2-O3-H12 0°; O1-C2-C4-C5 -73°; C2-C4-C5-C6 58°; C4-C5-C6-C7 177°; C5-C6-C7-O8 -57°; hydrogen bond O8-H···O10 2.02 Å; hydrogen bond O11-H···O1 1.80 Å,0.000
2,O1-C2-O3-H12 0°; O1-C2-C4-C5 2°; C2-C4-C5-C6 68°; C4-C5-C6-C7 -167°; C5-C6-C7-O8 -63°,0.089
3,O1-C2-O3-H12 0°; O1-C2-C4-C5 -1°; C2-C4-C5-C6 66°; C4-C5-C6-C7 -141°; C5-C6-C7-O8 55°; hydrogen bond O8-H···O1 2.13 Å,0.109
4,O1-C2-O3-H12 1°; O1-C2-C4-C5 -12°; C2-C4-C5-C6 -62°; C4-C5-C6-C7 -55°; C5-C6-C7-O8 76°,0.162
5,O1-C2-O3-H12 0°; O1-C2-C4-C5 -3°; C2-C4-C5-C6 178°; C4-C5-C6-C7 -77°; C5-C6-C7-O8 161°,0.166